# Conformers (computed, gas phase, atoms numbered as in the SMILES, hydrogens last, from a machine-learned potential, ±0.4 kJ/mol)

## CC(=O)CCOC(=O)/C=C\CO

| conformer | shape | relative energy (kJ/mol) |
| --- | --- | --- |
| 1 | C1-C2-C4-C5 -176°; C2-C4-C5-O6 -175°; C4-C5-O6-C7 -79°; C5-O6-C7-O8 1°; O6-C7-C9-C10 170°; hydrogen bond O12-H···O8 1.94 Å | 0.00 |
| 2 | C1-C2-C4-C5 162°; C2-C4-C5-O6 -68°; C4-C5-O6-C7 -80°; C5-O6-C7-O8 -1°; O6-C7-C9-C10 177°; hydrogen bond O12-H···O8 1.90 Å | 1.01 |
| 3 | C1-C2-C4-C5 -160°; C2-C4-C5-O6 69°; C4-C5-O6-C7 -179°; C5-O6-C7-O8 -2°; O6-C7-C9-C10 165°; hydrogen bond O12-H···O8 1.98 Å | 1.50 |
| 4 | C1-C2-C4-C5 165°; C2-C4-C5-O6 -70°; C4-C5-O6-C7 176°; C5-O6-C7-O8 3°; O6-C7-C9-C10 -167°; hydrogen bond O12-H···O8 1.97 Å | 1.52 |
| 5 | C1-C2-C4-C5 -178°; C2-C4-C5-O6 -179°; C4-C5-O6-C7 -179°; C5-O6-C7-O8 1°; O6-C7-C9-C10 -168°; hydrogen bond O12-H···O8 1.95 Å | 2.62 |

## CC(=O)c1ccc(O)cc1C

| conformer | shape | relative energy (kJ/mol) |
| --- | --- | --- |
| 1 | C1-C2-C4-C5 6°; C6-C7-O8-H17 -180° | 0.00 |
| 2 | C1-C2-C4-C5 -2°; C6-C7-O8-H17 0° | 0.64 |
| 3 | C1-C2-C4-C5 151°; C6-C7-O8-H17 1° | 10.05 |

## C#CC[C@H](CN)CC=O

| conformer | shape | relative energy (kJ/mol) |
| --- | --- | --- |
| 1 | C2-C3-C4-C5 64°; C3-C4-C5-N6 173°; C4-C5-N6-H16 172°; C3-C4-C7-C8 -71°; C4-C7-C8-O9 -4° | 0.00 |
| 2 | C2-C3-C4-C5 66°; C3-C4-C5-N6 -173°; C4-C5-N6-H16 174°; C3-C4-C7-C8 -159°; C4-C7-C8-O9 41° | 2.22 |

## CSCNC(=O)OCNC(C)=O

| conformer | shape | relative energy (kJ/mol) |
| --- | --- | --- |
| 1 | C1-S2-C3-N4 -64°; S2-C3-N4-C5 100°; C3-N4-C5-O6 12°; N4-C5-O7-C8 -178°; C5-O7-C8-N9 -68° | 0.00 |
| 2 | C1-S2-C3-N4 -64°; S2-C3-N4-C5 100°; C3-N4-C5-O6 14°; N4-C5-O7-C8 -179°; C5-O7-C8-N9 -67° | 0.10 |
| 3 | C1-S2-C3-N4 66°; S2-C3-N4-C5 -102°; C3-N4-C5-O6 -9°; N4-C5-O7-C8 176°; C5-O7-C8-N9 -71° | 9.44 |
| 4 | C1-S2-C3-N4 63°; S2-C3-N4-C5 -99°; C3-N4-C5-O6 -15°; N4-C5-O7-C8 -177°; C5-O7-C8-N9 168° | 13.06 |
| 5 | C1-S2-C3-N4 -66°; S2-C3-N4-C5 101°; C3-N4-C5-O6 10°; N4-C5-O7-C8 -175°; C5-O7-C8-N9 -179° | 15.23 |

## C=C(C)/C=N\C

| conformer | shape | relative energy (kJ/mol) |
| --- | --- | --- |
| 1 | C1-C2-C4-N5 -49° | 0.00 |
| 2 | C1-C2-C4-N5 179° | 3.44 |

## C=C(C)C[C@H](C(=C)C)C(=O)O

| conformer | shape | relative energy (kJ/mol) |
| --- | --- | --- |
| 1 | C1-C2-C4-C5 123°; C2-C4-C5-C6 -57°; C4-C5-C6-C7 126°; C4-C5-C9-O10 36°; C5-C9-O11-H25 -177° | 0.00 |
| 2 | C1-C2-C4-C5 -105°; C2-C4-C5-C6 -170°; C4-C5-C6-C7 126°; C4-C5-C9-O10 46°; C5-C9-O11-H25 -178° | 0.47 |
| 3 | C1-C2-C4-C5 -7°; C2-C4-C5-C6 -65°; C4-C5-C6-C7 143°; C4-C5-C9-O10 41°; C5-C9-O11-H25 -177° | 3.28 |
| 4 | C1-C2-C4-C5 4°; C2-C4-C5-C6 -173°; C4-C5-C6-C7 -17°; C4-C5-C9-O10 -141°; C5-C9-O11-H25 178° | 4.61 |
| 5 | C1-C2-C4-C5 5°; C2-C4-C5-C6 -172°; C4-C5-C6-C7 131°; C4-C5-C9-O10 -136°; C5-C9-O11-H25 179° | 5.21 |